**Reaction enthalpies from bond strengths (computed, gas phase, 298.15 K, bond dissociation enthalpies in kJ/mol, ±2 kJ/mol)**

CCC(=O)N(C)CCl + hydrogen sulfide, S → CCC(=O)N(C)CS + hydrogen chloride, Cl; broken C-Cl in CCC(=O)N(C)CCl 326.7, S-H in hydrogen sulfide, S 380.5; formed C-S in CCC(=O)N(C)CS 284.9, Cl-H in hydrogen chloride, Cl 431.1; ΔH 707.2 - 716.0 = -8.8 kJ/mol